## Calculated geometry and vibrations of O/N=C\[C@H]1C[C@@H](Br)[C@@](Br)(/C=N\O)[C@H]1C(F)(F)CCc1nccnn1, C13H15Br2F2N5O2 (gas phase, Å, at the energy minimum)

Harmonic vibrations (cm^-1): 30, 40, 47, 63, 72, 75, 90, 102, 116, 124, 139, 144, 164, 175, 194, 206, 215, 223, 227, 259, 301, 311, 347, 371, 380, 390, 392, 412, 452, 479, 510, 536, 544, 566, 579, 597, 614, 639, 671, 676, 727, 768, 786, 791, 827, 834, 861, 870, 877, 888, 898, 915, 943, 949, 978, 991, 1007, 1018, 1032, 1055, 1063, 1068, 1094, 1109, 1116, 1145, 1161, 1173, 1197, 1204, 1224, 1243, 1258, 1262, 1296, 1300, 1313, 1328, 1329, 1341, 1349, 1355, 1367, 1388, 1390, 1396, 1431, 1442, 1459, 1483, 1493, 1498, 1578, 1596, 1693, 1697, 3069, 3077, 3079, 3090, 3130, 3143, 3159, 3159, 3178, 3182, 3186, 3200, 3212, 3662, 3838
Zero-point energy: 181.1 kcal/mol
Entropy at 298.15 K (vibrations below 60 cm^-1 counted as 60): 673.0 J/(mol K)
Rotational constants (GHz): 0.280, 0.106, 0.100

39
O/N=C\[C@H]1C[C@@H](Br)[C@@](Br)(/C=N\O)[C@H]1C(F)(F)CCc1nccnn1
C 1.883 -4.152 3.117
N 2.291 -3.685 1.945
H 0.767 0.989 -0.335
C -0.867 3.514 -0.214
C 0.409 -0.565 1.774
C 0.968 -3.451 3.899
C -0.020 0.383 -2.273
H -1.172 3.294 -3.147
F -1.785 1.238 0.878
H 1.218 -0.063 1.250
C 0.937 -1.859 2.311
H -1.622 -1.190 1.383
C -1.229 0.343 0.014
O 1.710 -1.236 -1.101
H 0.080 0.058 2.602
H -0.479 -1.638 0.125
C -1.354 2.445 -2.501
N 0.484 -2.287 3.500
Br 1.266 3.237 -1.946
C -1.055 1.091 -3.164
N 0.725 -1.928 -1.814
H 0.983 0.659 -2.599
N 1.806 -2.517 1.535
N -0.354 3.728 0.933
H 2.030 -1.891 -0.460
C -0.092 -1.111 -2.360
H 0.627 -3.836 4.851
C -0.465 2.503 -1.245
O 0.674 2.829 1.230
C -0.172 1.030 -0.870
H -1.661 4.200 -0.475
C -0.752 -0.849 0.820
H 0.969 3.138 2.089
H -0.675 1.235 -4.174
H -0.877 -1.584 -2.936
F -2.265 -0.100 -0.770
Br -3.258 2.627 -2.067
H -1.967 0.503 -3.229
H 2.297 -5.102 3.423